Distorted molecules, calculated positions (Å) and forces (eV/Å, ±0.009). Atoms in the order of the SMILES, hydrogens last

## C=C[C@H](NC(C)=O)S/C=C\OC

Energy above the relaxed shape: 8.305 eV

atom,x (Å),y (Å),z (Å),Fx (eV/Å),Fy (eV/Å),Fz (eV/Å)
C1,-1.989,-2.087,-2.220,0.714,6.562,10.695
C2,-2.179,-1.310,-0.870,-2.566,-5.755,-5.511
C3,-1.225,-0.346,-0.329,4.263,-4.361,-0.314
N4,-0.853,-0.893,1.021,15.314,0.583,-12.511
C5,0.516,-0.960,1.348,2.531,2.144,-6.685
C6,0.894,-1.182,2.731,-4.848,-0.710,2.330
O7,1.528,-0.678,0.351,-5.683,-1.844,5.550
S8,-2.009,1.102,-0.344,-1.408,4.761,0.634
C9,-0.774,2.229,0.333,1.231,-1.675,-2.103
C10,0.494,2.288,-0.112,-2.125,-3.052,-4.195
O11,1.007,1.704,-1.325,-13.711,1.891,3.228
C12,2.201,1.562,-1.465,9.047,-6.510,-3.262
H13,-2.751,-2.553,-2.531,-5.347,-3.813,-2.302
H14,-1.174,-1.896,-2.724,3.965,0.822,-2.662
H15,-3.177,-1.688,-0.286,2.586,1.457,-1.238
H16,-0.222,-0.380,-0.981,-2.035,0.167,1.631
H17,-1.435,-0.878,1.591,-11.783,0.217,12.114
H18,1.290,-2.144,2.956,0.815,-0.488,-0.158
H19,1.439,-0.351,3.117,0.431,0.322,0.352
H20,-0.283,-1.285,3.357,3.508,0.598,-1.414
H21,-0.972,2.861,1.130,-0.781,0.793,1.445
H22,1.237,2.830,0.230,3.113,2.921,2.514
H23,2.361,1.116,-2.567,0.130,0.618,2.383
H24,2.689,0.930,-0.707,-0.177,-0.854,-0.402
H25,2.801,2.331,-1.411,2.817,5.208,-0.122

## O=NOCO

Energy above the relaxed shape: 0.217 eV

atom,x (Å),y (Å),z (Å),Fx (eV/Å),Fy (eV/Å),Fz (eV/Å)
O1,0.375,0.081,-2.679,1.092,1.708,-2.496
N2,0.004,-0.304,-1.684,-1.307,-2.059,2.933
O3,-0.056,0.706,-0.624,0.337,-0.413,0.366
C4,-0.420,0.020,0.616,2.296,1.638,-0.225
O5,0.687,-0.588,1.287,-1.169,0.477,-0.878
H6,-0.824,0.870,1.154,-0.232,-0.284,0.454
H7,-1.110,-0.727,0.380,-0.962,-1.164,-0.117
H8,1.285,0.102,1.579,-0.056,0.098,-0.038

## COc1ccc(CC(=O)/N=C/C(C)C)cc1

Energy above the relaxed shape: 5.603 eV

atom,x (Å),y (Å),z (Å),Fx (eV/Å),Fy (eV/Å),Fz (eV/Å)
C1,2.935,-3.187,-0.088,-4.332,-3.095,2.033
O2,2.061,-2.914,1.103,1.780,2.392,-2.468
C3,1.754,-1.504,1.111,-3.757,-8.429,7.249
C4,0.868,-1.321,2.268,1.763,7.284,-5.264
C5,0.405,0.031,2.391,0.401,-0.508,0.799
C6,0.749,1.167,1.519,4.044,-9.141,-0.944
C7,0.152,2.394,1.713,-0.062,2.965,-2.908
C8,-1.305,2.418,1.283,7.082,-3.654,-7.143
O9,-2.062,2.769,2.007,-8.466,3.563,6.733
N10,-1.555,1.966,-0.095,1.615,3.874,1.998
C11,-2.146,0.897,-0.287,3.109,2.503,-5.213
C12,-2.168,0.409,-1.703,-5.395,1.201,4.795
C13,-1.596,-0.872,-1.764,4.636,-2.733,-1.604
C14,-1.895,1.395,-2.720,3.661,4.703,4.817
C15,1.722,0.686,0.505,-3.544,3.773,0.342
C16,2.031,-0.652,0.228,2.478,5.404,-3.729
H17,3.191,-4.237,0.129,-0.594,0.140,-1.038
H18,2.363,-2.923,-0.979,0.212,-0.685,-0.042
H19,3.822,-2.744,-0.075,3.555,2.702,0.369
H20,0.733,-2.053,2.908,-0.836,-3.279,2.964
H21,-0.140,0.275,3.314,-0.177,-0.118,-0.482
H22,0.245,2.758,2.663,-0.343,0.595,2.784
H23,0.740,3.117,1.157,-0.220,0.417,-0.633
H24,-2.270,0.333,0.475,-1.854,-4.487,4.852
H25,-3.248,0.193,-1.553,-0.636,0.105,-1.624
H26,-0.459,-0.663,-1.694,-1.204,-0.760,-0.444
H27,-1.738,-1.596,-0.953,-0.663,0.343,-0.309
H28,-1.816,-1.278,-2.780,0.387,-0.373,0.894
H29,-2.451,2.373,-2.552,0.942,-1.304,-0.207
H30,-0.738,1.563,-2.745,-2.058,0.069,-0.029
H31,-2.163,0.970,-3.521,-1.895,-2.615,-6.715
H32,1.917,1.476,-0.244,0.438,-0.656,0.284
H33,2.698,-0.816,-0.601,-0.066,-0.193,-0.120

## COC[C@H](O)[C@@H](O)S(C)(=O)=O

Energy above the relaxed shape: 5.701 eV

atom,x (Å),y (Å),z (Å),Fx (eV/Å),Fy (eV/Å),Fz (eV/Å)
C1,-2.665,-2.049,-1.174,1.534,-2.392,-1.453
O2,-1.778,-0.965,-1.003,-2.998,0.742,1.543
C3,-0.494,-1.260,-1.176,1.986,0.613,-5.232
C4,0.419,-0.050,-0.934,-6.537,-1.198,-1.809
O5,1.596,-0.378,-1.262,7.519,0.967,-1.926
C6,0.186,0.361,0.356,4.069,-0.750,7.430
O7,1.109,-0.737,1.366,-7.108,3.436,1.873
S8,0.869,2.031,0.668,13.645,-8.321,3.795
C9,1.045,2.208,2.487,-0.166,2.898,0.221
O10,-0.074,2.833,0.216,-7.296,7.458,-4.065
O11,2.471,1.975,0.124,-6.503,0.401,1.533
H12,-2.420,-2.421,-2.328,-1.337,0.565,2.790
H13,-3.714,-1.814,-0.919,0.736,0.434,-0.720
H14,-2.403,-2.926,-0.458,-0.094,1.279,-1.192
H15,-0.288,-1.583,-2.290,-0.432,0.901,1.186
H16,-0.100,-2.099,-0.760,0.699,-2.361,2.499
H17,-0.058,0.754,-1.445,-0.365,0.970,-1.742
H18,2.163,0.475,-1.236,-0.764,-1.909,0.174
H19,-0.802,0.324,0.724,-1.025,-0.058,0.397
H20,1.809,-0.858,0.851,4.735,-0.739,-3.628
H21,1.455,3.375,2.609,-1.171,-2.986,-0.491
H22,1.841,1.561,2.962,-1.453,0.391,-0.788
H23,-0.061,2.203,2.878,2.328,-0.341,-0.395